Enthalpies of isomers (computed, gas phase, 298.15 K)

C16H26O (±3 kJ/mol)

isomer	relative enthalpy (kJ/mol)
OCC/C(=C/[C@@]12CCCC[C@@H]1C2)C1CCCC1	176.1
C[C@@H]1CCC[C@H]1C(=O)[C@H]1CC[C@@H]2CCCC[C@@H]21	0.0
C#CC1(CCC[C@@H]2CC[C@H](OCC)C2)CCC1	308.3
O[C@@H](C1CCCC1)[C@@]12CC[C@H]1C[C@@H]1CCC[C@@H]12	203.7
C(=C\[C@@]12CCCC[C@@H]1CCC2)/[C@@H]1CCCCO1	92.8

C6H8N2O2S (±0.9 kJ/mol)

isomer	relative enthalpy (kJ/mol)
OCCO/N=C\c1ccsn1	5.1
OCCO/N=C/c1ccsn1	0.0

C11H12N2O (±3 kJ/mol)

isomer	relative enthalpy (kJ/mol)
CC(C)c1nccc(-c2ccco2)n1	67.9
CCc1cccc(NC(=O)CC#N)c1	0.0
CN(C)c1nc(-c2ccccc2)co1	76.1
CC(=O)N(C)Cc1ccc(C#N)cc1	25.3
CC(=O)c1ccc2c(CN)c[nH]c2c1	10.8
NC(=O)CC=C=Cc1ccc(N)cc1	105.4
CN(C)CC(=O)c1cccc(C#N)c1	108.0
CC#C/C(Cc1ccc(N)cc1)=N\O	312.6

C9H16O (±0.8 kJ/mol)

isomer	relative enthalpy (kJ/mol)
CC(=O)[C@@H]1CCC[C@H](C)C1	0.0
CC(=O)[C@@H]1CCC[C@@H](C)C1	2.3

C11H23N (±2 kJ/mol)

isomer	relative enthalpy (kJ/mol)
CC[C@@H]1CC[C@H](C(C)C)[C@H]1NC	39.9
CC(C)[C@@H]1CCC[C@H](C(C)C)N1	4.7
CC(C)C1CCN(C(C)C)CC1	32.8
CC(C)[C@@H]1CCCC[C@H]1N(C)C	50.3
CCN1CCC(C(C)(C)C)CC1	31.0
CC(C)[C@@H]1CCN(C(C)(C)C)C1	39.2
CC[C@@H]1CCC[C@H](C(C)(C)C)N1	0.0
CN(C)[C@@H]1CCC[C@H]1C(C)(C)C	66.5

C10H11N3OS2 (±3 kJ/mol)

isomer	relative enthalpy (kJ/mol)
CC(=O)N[C@@H](S)Cc1ccc2scnc2n1	0.0
CS[C@@H](C)c1cccc(Sc2nnno2)c1	291.7

C18H29NO2 (±1.3 kJ/mol)

isomer	relative enthalpy (kJ/mol)
CC(C)(C)[C@@H]1CCOCC[C@@H]1C[C@@H](O)Cc1cccnc1	1.1
CC(C)(C)[C@@H]1CCOCC[C@H]1C[C@@H](O)Cc1cccnc1	2.6
CC(C)(C)[C@@H]1CCOCC[C@H]1C[C@H](O)Cc1cccnc1	8.2
CC(C)(C)[C@@H]1CCOCC[C@@H]1C[C@H](O)Cc1cccnc1	0.0

C8H9FO3 (±0.9 kJ/mol)

isomer	relative enthalpy (kJ/mol)
C=C/C=C(\C(=O)CF)C(=O)OC	0.0
C=C/C=C(/C(=O)CF)C(=O)OC	0.0